Calculated conformers (gas phase, atoms numbered as in the SMILES, hydrogens last, from a machine-learned potential, ±0.1 kcal/mol)

CN[C@@H]1C[C@@H](B(O)OC(F)F)[C@@H](C(F)F)N1:

conformer: shape | relative energy (kcal/mol)
1: C1-N2-C3-C4 -178°; C4-C5-B6-O7 36°; C5-B6-O7-H25 179°; C5-B6-O8-C9 2°; B6-O8-C9-F10 62° | 0.00
2: C1-N2-C3-C4 -179°; C4-C5-B6-O7 26°; C5-B6-O7-H25 177°; C5-B6-O8-C9 177°; B6-O8-C9-F10 54° | 0.61
3: C1-N2-C3-C4 -72°; C4-C5-B6-O7 -156°; C5-B6-O7-H25 -175°; C5-B6-O8-C9 -178°; B6-O8-C9-F10 66° | 0.80
4: C1-N2-C3-C4 -176°; C4-C5-B6-O7 74°; C5-B6-O7-H25 -180°; C5-B6-O8-C9 169°; B6-O8-C9-F10 54° | 1.21
5: C1-N2-C3-C4 -178°; C4-C5-B6-O7 14°; C5-B6-O7-H25 178°; C5-B6-O8-C9 -178°; B6-O8-C9-F10 -63° | 1.21

CN[C@@H]1C[C@@H](B(O)OC(F)F)[C@H](C(F)F)N1:

1: C1-N2-C3-C4 62°; C4-C5-B6-O7 54°; C5-B6-O7-H25 180°; C5-B6-O8-C9 -4°; B6-O8-C9-F10 71° | 0.00
2: C1-N2-C3-C4 -66°; C4-C5-B6-O7 -108°; C5-B6-O7-H25 -179°; C5-B6-O8-C9 -174°; B6-O8-C9-F10 64° | 1.39
3: C1-N2-C3-C4 -176°; C4-C5-B6-O7 147°; C5-B6-O7-H25 8°; C5-B6-O8-C9 -9°; B6-O8-C9-F10 -42° | 1.72
4: C1-N2-C3-C4 62°; C4-C5-B6-O7 116°; C5-B6-O7-H25 12°; C5-B6-O8-C9 3°; B6-O8-C9-F10 76° | 2.73
5: C1-N2-C3-C4 -179°; C4-C5-B6-O7 -59°; C5-B6-O7-H25 -170°; C5-B6-O8-C9 -170°; B6-O8-C9-F10 -172° | 3.20